Calculated reaction enthalpies from bond strengths (isolated molecules, 298.15 K, bond dissociation enthalpies in kJ/mol, ±2 kJ/mol)

O=Cc1cc(F)[nH]n1 + ammonia (N) → Nc1cc(F)[nH]n1 + formaldehyde (C=O): ΔH 56 kJ/mol
  broken: C-C in O=Cc1cc(F)[nH]n1 432, N-H in ammonia (N) 449
  formed: C-N in Nc1cc(F)[nH]n1 457, C-H in formaldehyde (C=O) 368

O=Cc1cc(S)[nH]n1 + methane (C) → CSc1cc(C=O)n[nH]1 + hydrogen ([H][H]): ΔH 59 kJ/mol
  broken: S-H in O=Cc1cc(S)[nH]n1 324, C-H in methane (C) 438
  formed: S-C in CSc1cc(C=O)n[nH]1 268, H-H in hydrogen ([H][H]) 435

O=Cc1cc([N+](=O)[O-])n[nH]1 + hydrogen bromide (Br) → O=CBr + O=[N+]([O-])c1cc[nH]n1: ΔH 20 kJ/mol
  broken: C-C in O=Cc1cc([N+](=O)[O-])n[nH]1 441, Br-H in hydrogen bromide (Br) 365
  formed: C-Br in O=CBr 283, C-H in O=[N+]([O-])c1cc[nH]n1 503

O=[N+]([O-])c1cc(-c2ccccc2)n[nH]1 + ammonia (N) → Nc1cc([N+](=O)[O-])[nH]n1 + benzene (c1ccccc1): ΔH 38 kJ/mol
  broken: C-C in O=[N+]([O-])c1cc(-c2ccccc2)n[nH]1 524, N-H in ammonia (N) 449
  formed: C-N in Nc1cc([N+](=O)[O-])[nH]n1 464, C-H in benzene (c1ccccc1) 471

O=[N+]([O-])c1cc(Cc2ccccc2)[nH]n1 + chloromethane (CCl) → toluene (Cc1ccccc1) + O=[N+]([O-])c1cc(CCl)[nH]n1: ΔH 9 kJ/mol
  broken: C-C in O=[N+]([O-])c1cc(Cc2ccccc2)[nH]n1 386, C-Cl in chloromethane (CCl) 350
  formed: C-C in toluene (Cc1ccccc1) 431, C-Cl in O=[N+]([O-])c1cc(CCl)[nH]n1 296

O=[N+]([O-])c1cc(Cl)n[nH]1 + hydrogen chloride (Cl) → chlorine (ClCl) + O=[N+]([O-])c1ccn[nH]1: ΔH 110 kJ/mol
  broken: Cl-C in O=[N+]([O-])c1cc(Cl)n[nH]1 416, Cl-H in hydrogen chloride (Cl) 431
  formed: Cl-Cl in chlorine (ClCl) 242, C-H in O=[N+]([O-])c1ccn[nH]1 495